**Conformers (calculated, gas phase, atoms numbered as in the SMILES, hydrogens last, ±0.4 kJ/mol)**

**C=Cc1nncnc1NC[C@@]1(F)CCC[C@H](SC)O1**

conformer  shape                                                                                                                                                              relative energy (kJ/mol)
1          C1-C2-C3-N4 -143°; N7-C8-N9-C10 19°; C8-N9-C10-C11 102°; N9-C10-C11-F12 61°; C15-C16-S17-C18 173°; C10 on C11 axial; F12 on C11 equatorial; S17 on C16 equatorial  0.00
2          C1-C2-C3-N4 152°; N7-C8-N9-C10 9°; C8-N9-C10-C11 -177°; N9-C10-C11-F12 63°; C15-C16-S17-C18 -175°; C10 on C11 equatorial; F12 on C11 axial; S17 on C16 axial       3.61
3          C1-C2-C3-N4 -26°; N7-C8-N9-C10 14°; C8-N9-C10-C11 98°; N9-C10-C11-F12 59°; C15-C16-S17-C18 -62°; C10 on C11 axial; F12 on C11 equatorial; S17 on C16 equatorial    9.45
4          C1-C2-C3-N4 -26°; N7-C8-N9-C10 8°; C8-N9-C10-C11 96°; N9-C10-C11-F12 175°; C15-C16-S17-C18 -180°                                                                   12.63
5          C1-C2-C3-N4 -1°; N7-C8-N9-C10 19°; C8-N9-C10-C11 104°; N9-C10-C11-F12 59°; C15-C16-S17-C18 82°; C10 on C11 equatorial; F12 on C11 axial; S17 on C16 axial          13.07

**C=Cc1nnn(C)n1**

conformer  shape              relative energy (kJ/mol)
1          C1-C2-C3-N4 2°     0.00
2          C1-C2-C3-N4 -179°  1.25